**Computed heats of reaction (isolated molecules, 298.15 K, machine-learned potential, ±0.8 kcal/mol)**

reaction: ΔH (kcal/mol)
ethane, CC + COc1ccc(COOC=O)cc1 -> COc1ccc(COOC(C)=O)cc1 + methane, C: -9.6